Computed isomers (isolated molecules, 298.15 K, from a machine-learned potential, ±0.2 kcal/mol):

**C11H12FNO**

isomer: relative enthalpy (kcal/mol)
- O=C1[C@@H](CF)CC[C@H]1c1ccncc1: 0.0
- O=C1[C@@H](CF)CC[C@@H]1c1ccncc1: 0.0

**C10H19NO2**

- CCO[C@@H]1NCC[C@@H]2OCCC[C@@H]21: 7.1
- CCO[C@@H]1NCC[C@H]2OCCC[C@@H]21: 6.7
- CCO[C@@H]1NCC[C@H]2OCCC[C@H]21: 3.3
- CCO[C@@H]1NCC[C@@H]2OCCC[C@H]21: 0.0

**C7H10O4**

- CC/C=C\C(=O)OCC(=O)O: 2.0
- CC/C=C/C(=O)OCC(=O)O: 0.0